Computed bond dissociation enthalpies (gas phase, 298.15 K, some bonds left out, ±0.5 kcal/mol)

FC(F)n1nnnc1Cl

bond: radicals formed | bond dissociation enthalpy (kcal/mol)
C-F: fluorine atom, [F] + F[CH]n1nnnc1Cl | 118.4
C-H: F[C](F)n1nnnc1Cl + hydrogen atom, [H] | 105.7
C-Cl: FC(F)n1[c]nnn1 + chlorine atom, [Cl] | 99.8
C-N: F[CH]F + ClC1=NN=N[N]1 | 93.6

FC1(Br)CCC1

C-F: fluorine atom, [F] + Br[C]1CCC1 | 113.9
C-H: FC1(Br)C[CH]C1 + hydrogen atom, [H] | 101.8
C-H: FC1(Br)[CH]CC1 + hydrogen atom, [H] | 100.0
C-Br: F[C]1CCC1 + bromine atom, [Br] | 71.8

FC1(NCn2ccnc2)CCCCN1

C-H: FC1(NCn2[c]cnc2)CCCCN1 + hydrogen atom, [H] | 119.9
C-H: FC1(NCn2c[c]nc2)CCCCN1 + hydrogen atom, [H] | 117.0
C-H: FC1(NCn2[c]ncc2)CCCCN1 + hydrogen atom, [H] | 116.9
C-F: fluorine atom, [F] + c1cn(CN[C]2CCCCN2)cn1 | 115.9
N-H: FC1([N]Cn2ccnc2)CCCCN1 + hydrogen atom, [H] | 101.5
C-H: FC1(NCn2ccnc2)[CH]CCCN1 + hydrogen atom, [H] | 100.6
C-H: FC1(NCn2ccnc2)CC[CH]CN1 + hydrogen atom, [H] | 100.0
N-H: FC1(NCn2ccnc2)CCCC[N]1 + hydrogen atom, [H] | 98.6
C-H: FC1(N[CH]n2ccnc2)CCCCN1 + hydrogen atom, [H] | 95.3
C-H: FC1(NCn2ccnc2)CCC[CH]N1 + hydrogen atom, [H] | 93.0
C-N: F[C]1CCCCN1 + [NH]Cn1ccnc1 | 89.9
C-N: [NH]C1(F)CCCCN1 + [CH2]n1ccnc1 | 82.6
C-N: [CH2]NC1(F)CCCCN1 + C1=CN=C[N]1 | 76.2

FC12CCCC1CCN2

C-F: fluorine atom, [F] + C1C[C]2NCCC2C1 | 116.5
C-H: FC12[CH]CCC1CCN2 + hydrogen atom, [H] | 99.3
N-H: FC12CCCC1CC[N]2 + hydrogen atom, [H] | 98.5
C-H: FC12CCC[C]1CCN2 + hydrogen atom, [H] | 98.3
C-H: FC12C[CH]CC1CCN2 + hydrogen atom, [H] | 98.1
C-H: FC12CCCC1[CH]CN2 + hydrogen atom, [H] | 98.1
C-H: FC12CC[CH]C1CCN2 + hydrogen atom, [H] | 97.2
C-H: FC12CCCC1C[CH]N2 + hydrogen atom, [H] | 92.6